**Vibrations of CC(C)[C@H]1C(=O)NC(=O)[C@H]1c1ccc(C#N)cc1, C14H14N2O2, calculated (gas phase, harmonic)**

Vibrational wavenumbers, cm⁻¹: 39, 46, 48, 95, 117, 125, 144, 177, 187, 219, 238, 259, 270, 288, 330, 374, 407, 410, 438, 465, 503, 546, 552, 560, 617, 645, 656, 660, 722, 739, 745, 773, 799, 843, 858, 890, 896, 934, 957, 963, 978, 980, 994, 1042, 1080, 1110, 1135, 1145, 1191, 1202, 1214, 1219, 1227, 1246, 1266, 1310, 1318, 1331, 1349, 1365, 1372, 1382, 1386, 1414, 1430, 1444, 1493, 1502, 1516, 1517, 1550, 1609, 1661, 1797, 1837, 2281, 3023, 3034, 3038, 3046, 3084, 3109, 3113, 3120, 3128, 3173, 3204, 3210, 3223, 3620
Zero-point energy: 160.9 kcal/mol
Entropy at 298.15 K (vibrations below 60 cm^-1 counted as 60): 533.5 J/(mol K)
Rotational constants (GHz): 0.864, 0.250, 0.221